Geometry of C[Si](C)(C)[C@@H]1O[C@H]1O, C5H12O2Si (calculated, gas phase, Å, at the energy minimum)

Rotational constants (GHz): 2.619, 1.007, 0.964

20
C5H12O2Si
C 1.58 1.50 -0.39
Si -0.03 0.55 -0.34
C -0.90 0.61 -1.99
C -1.14 1.19 1.01
C 0.36 -1.24 0.04
O -0.83 -2.10 0.26
C 0.06 -1.89 1.32
O 0.75 -2.99 1.79
H 2.25 1.10 -1.15
H 2.09 1.47 0.57
H 1.40 2.55 -0.64
H -0.26 0.23 -2.78
H -1.18 1.63 -2.24
H -1.80 0.00 -1.96
H -1.50 2.20 0.78
H -0.63 1.24 1.97
H -2.02 0.55 1.12
H 1.11 -1.76 -0.56
H -0.32 -1.33 2.16
H 1.00 -3.53 1.03